# Computed electron affinities of radicals (gas phase, 298.15 K, ±2 kJ/mol)

radical: anion; electron affinity (kJ/mol)
CC1CCC[C]1C(N)=O: CC1CCC[C-]1C(N)=O; 128.0
CC1CCCC1C([NH])=O: CC1CCCC1C([NH-])=O; 278.4